Calculated positions (Å), a molecule relaxed and distorted. Atoms in the order of the SMILES, hydrogens last

C#Cc1cc(S)[nH]n1:

428.0 kJ/mol higher:
12
positions
C 1.446 -1.034 -2.811
C 1.048 -0.653 -1.912
C 0.519 -0.299 -0.687
C -0.909 -0.281 -0.056
C -0.792 0.210 1.200
S -2.028 0.417 2.465
N 0.627 0.455 1.586
N 1.313 0.344 0.293
H 1.884 -1.226 -4.062
H -1.813 -0.582 -0.508
H -2.310 1.744 2.064
H 1.056 1.121 2.344

Relaxed:
12
positions
C 1.350 -0.941 -2.941
C 0.994 -0.599 -1.842
C 0.523 -0.211 -0.555
C -0.800 -0.290 -0.069
C -0.730 0.206 1.213
S -1.934 0.370 2.471
N 0.573 0.532 1.418
N 1.355 0.293 0.364
H 1.677 -1.239 -3.906
H -1.672 -0.656 -0.579
H -2.304 1.622 2.170
H 0.968 0.914 2.259